Conformers of C#C[C@@H]1C[C@@]1(Cl)O[C@@H](C)NC=O (computed, gas phase, atoms numbered as in the SMILES, hydrogens last, ±0.1 kcal/mol)

conformer: shape | relative energy (kcal/mol)
1: C4-C5-O7-C8 139°; C5-O7-C8-C9 100°; O7-C8-N10-C11 76°; C8-N10-C11-O12 7° | 0.00
2: C4-C5-O7-C8 154°; C5-O7-C8-C9 166°; O7-C8-N10-C11 93°; C8-N10-C11-O12 -172° | 0.50
3: C4-C5-O7-C8 -57°; C5-O7-C8-C9 -179°; O7-C8-N10-C11 101°; C8-N10-C11-O12 9° | 1.02
4: C4-C5-O7-C8 -75°; C5-O7-C8-C9 -126°; O7-C8-N10-C11 95°; C8-N10-C11-O12 0° | 2.72